## Computed bond dissociation enthalpies of CN(C)c1nnns1 (gas phase, 298.15 K, ±1.9 kJ/mol)

bond	radicals formed	bond dissociation enthalpy (kJ/mol)
C-N	[CH3] + C[N]c1nnns1	329
C-H	[CH2]N(C)c1nnns1 + [H]	385
C-N	C[N]C + [c]1nnns1	442